# Calculated electron affinities of radicals (gas phase, 298.15 K, ±1.5 kJ/mol)

| radical | anion | electron affinity (kJ/mol) |
| --- | --- | --- |
| C[SiH2][NH] | C[SiH2][NH-] | 197 |
| C[SiH2][O] | C[SiH2][O-] | 313 |